## Conformers (calculated, isolated molecules, atoms numbered as in the SMILES, hydrogens last, ±0.1 kcal/mol)

### Cn1ccc(NC[C@@H]2CCCCO[C@H]3CSCC[C@H]23)n1

conformer: shape, ΔE (kcal/mol)
1: C4-C5-N6-C7 45°; C5-N6-C7-C8 56°; N6-C7-C8-C9 180°; O13 on C14 equatorial; C8 on C19 equatorial, 0.00
2: C4-C5-N6-C7 48°; C5-N6-C7-C8 56°; N6-C7-C8-C9 179°; O13 on C14 equatorial; C8 on C19 equatorial, 0.01
3: C4-C5-N6-C7 41°; C5-N6-C7-C8 57°; N6-C7-C8-C9 180°; O13 on C14 equatorial; C8 on C19 equatorial, 0.02
4: C4-C5-N6-C7 -34°; C5-N6-C7-C8 176°; N6-C7-C8-C9 -68°; O13 on C14 equatorial; C8 on C19 equatorial, 0.28
5: C4-C5-N6-C7 165°; C5-N6-C7-C8 158°; N6-C7-C8-C9 50°; O13 on C14 equatorial; C8 on C19 equatorial, 2.25

### C=C[C@@H](N/C=C/B(O)O)C(=O)OC

1: C1-C2-C3-N4 -111°; C2-C3-N4-C5 -171°; C3-N4-C5-C6 13°; C5-C6-B7-O8 179°; C6-B7-O8-H21 1°, 0.00
2: C1-C2-C3-N4 -125°; C2-C3-N4-C5 -173°; C3-N4-C5-C6 12°; C5-C6-B7-O8 180°; C6-B7-O8-H21 0°, 0.31
3: C1-C2-C3-N4 -111°; C2-C3-N4-C5 -172°; C3-N4-C5-C6 14°; C5-C6-B7-O8 179°; C6-B7-O8-H21 -180°, 1.15

### FC(F)[C@@H]1C[C@@H]2OCCC[C@H]2CN1

1: F1-C2-C4-C5 -63°; C2 on C4 equatorial; O7 on C6 equatorial; C10 on C11 equatorial; C5 on C6 equatorial; C12 on C11 equatorial, 0.00
2: F1-C2-C4-C5 61°; C2 on C4 equatorial; O7 on C6 equatorial; C10 on C11 equatorial; C5 on C6 equatorial; C12 on C11 equatorial, 0.86
3: F1-C2-C4-C5 179°; C2 on C4 equatorial; O7 on C6 equatorial; C10 on C11 equatorial; C5 on C6 equatorial; C12 on C11 equatorial, 1.86
4: F1-C2-C4-C5 71°; C2 on C4 equatorial; O7 on C6 equatorial; C10 on C11 equatorial; C5 on C6 equatorial; C12 on C11 equatorial, 2.56
5: F1-C2-C4-C5 -170°; C2 on C4 equatorial; O7 on C6 equatorial; C10 on C11 equatorial; C5 on C6 equatorial; C12 on C11 equatorial, 3.18